**Computed electron affinities of radicals (isolated molecules, 298.15 K, ±2 kJ/mol)**

radical	anion	electron affinity (kJ/mol)
CC(C)(C)C1CCCOC1N[O]	CC(C)(C)C1CCCOC1N[O-]	69.1
CC(C)(C)C1CCCOC1[N]O	CC(C)(C)C1CCCOC1[N-]O	99.9
C=C[N]C(C=C)CCl	C=C[N-]C(C=C)CCl	168.4
C#CCCC(=C)[O]	C#CCCC(=C)[O-]	196.3
CSC1C[CH]C(=O)C(C(F)(F)F)C1	CSC1C[CH-]C(=O)C(C(F)(F)F)C1	211.6
CSC1CCC(=O)[C](C(F)(F)F)C1	CSC1CCC(=O)[C-](C(F)(F)F)C1	254.2
[C]#CCCC(=C)O	[C-]#CCCC(=C)O	336.4